# Acidities, calculated (gas phase, 298.15 K, machine-learned potential, ±2 kJ/mol)

## CS(=O)(=O)c1cncc([N+](=O)[O-])c1

ion formed: atom; deprotonation enthalpy (kJ/mol)
[CH2-]S(=O)(=O)c1cncc([N+](=O)[O-])c1: C; 1458.3

## NC(=O)COCC(N)=O

[NH-]C(=O)COCC(N)=O: N; 1436.3
NC(=O)[CH-]OCC(N)=O: C; 1500.5

## N#Cc1nc(N)co1

N#Cc1nc([NH-])co1: N; 1486.2

## N#CC(N)CC(F)(F)F

N#C[C-](N)CC(F)(F)F: C; 1519.2
N#CC([NH-])CC(F)(F)F: N; 1542.5